## Conformers (calculated, gas phase, atoms numbered as in the SMILES, hydrogens last, ±0.004 eV)

### CO/C=C\[SiH3]

{"conformer": "1", "shape": "C1-O2-C3-C4 171°", "energy_above_the_lowest_ev": 0.000}
{"conformer": "2", "shape": "C1-O2-C3-C4 1°", "energy_above_the_lowest_ev": 0.045}

### COC/C=C\OCC(N)=O

{"conformer": "1", "shape": "C1-O2-C3-C4 176°; O2-C3-C4-C5 -72°; C4-C5-O6-C7 152°; C5-O6-C7-C8 -83°; O6-C7-C8-N9 -4°; hydrogen bond N9-H···O2 2.02 Å", "energy_above_the_lowest_ev": 0.000}
{"conformer": "2", "shape": "C1-O2-C3-C4 -69°; O2-C3-C4-C5 -71°; C4-C5-O6-C7 151°; C5-O6-C7-C8 -87°; O6-C7-C8-N9 -7°; hydrogen bond N9-H···O2 2.05 Å", "energy_above_the_lowest_ev": 0.022}
{"conformer": "3", "shape": "C1-O2-C3-C4 88°; O2-C3-C4-C5 -6°; C4-C5-O6-C7 140°; C5-O6-C7-C8 -90°; O6-C7-C8-N9 -9°; hydrogen bond N9-H···O2 1.99 Å", "energy_above_the_lowest_ev": 0.095}

### COC/C=C/OCCCl

{"conformer": "1", "shape": "C1-O2-C3-C4 177°; O2-C3-C4-C5 116°; C4-C5-O6-C7 1°; C5-O6-C7-C8 180°; O6-C7-C8-Cl9 -180°", "energy_above_the_lowest_ev": 0.000}
{"conformer": "2", "shape": "C1-O2-C3-C4 71°; O2-C3-C4-C5 -117°; C4-C5-O6-C7 -2°; C5-O6-C7-C8 -179°; O6-C7-C8-Cl9 68°", "energy_above_the_lowest_ev": 0.008}
{"conformer": "3", "shape": "C1-O2-C3-C4 177°; O2-C3-C4-C5 117°; C4-C5-O6-C7 0°; C5-O6-C7-C8 -179°; O6-C7-C8-Cl9 69°", "energy_above_the_lowest_ev": 0.019}
{"conformer": "4", "shape": "C1-O2-C3-C4 -177°; O2-C3-C4-C5 -116°; C4-C5-O6-C7 -3°; C5-O6-C7-C8 -179°; O6-C7-C8-Cl9 69°", "energy_above_the_lowest_ev": 0.025}
{"conformer": "5", "shape": "C1-O2-C3-C4 -177°; O2-C3-C4-C5 -116°; C4-C5-O6-C7 -2°; C5-O6-C7-C8 -79°; O6-C7-C8-Cl9 178°", "energy_above_the_lowest_ev": 0.028}